Heats of reaction, computed (gas phase, 298.15 K, ±2 to 5 kJ/mol):

reaction: ΔH (kJ/mol) | ΔG (kJ/mol) | log10 K
OCc1nnn[nH]1 + chlorine (ClCl) ⇌ OC(Cl)c1nnn[nH]1 + hydrogen chloride (Cl): -124 | -120 | 21.0
OCc1nnn[nH]1 + methane (C) ⇌ methanol (CO) + Cc1nnn[nH]1: 17 | 8 | -1.4
OCc1nnn[nH]1 ⇌ O=Cc1nnn[nH]1 + hydrogen ([H][H]): 81 | 48 | -8.3
N#CCC1CN1 + methane (C) ⇌ acetonitrile (CC#N) + CC1CN1: 6 | 1 | -0.2
N#CCC1CN1 + water (O) ⇌ NC(=O)CC1CN1: -81 | -33 | 5.8
N#CCC1CN1 + chlorine (ClCl) ⇌ N#CCC1NC1Cl + hydrogen chloride (Cl): -119 | -117 | 20.5
N#CCC1CN1 + chlorine (ClCl) ⇌ N#CC(Cl)C1CN1 + hydrogen chloride (Cl): -99 | -97 | 17.0
N#CCC1CN1 + methane (C) ⇌ hydrogen cyanide (C#N) + CCC1CN1: 38 | 37 | -6.5
CP(CNC(CNc1cccnc1)c1ncc[nH]1)C1CCCS1 + chlorine (ClCl) ⇌ CP(CNC(CNc1cccnc1)c1ncc[nH]1)C1SCCC1Cl + hydrogen chloride (Cl): -123 | -119 | 20.8
CP(CNC(CNc1cccnc1)c1ncc[nH]1)C1CCCS1 + nitric acid (O[N+](=O)[O-]) ⇌ CP(CNC(CNc1ccc([N+](=O)[O-])nc1)c1ncc[nH]1)C1CCCS1 + water (O): -116 | -113 | 19.7
CP(CNC(CNc1cccnc1)c1ncc[nH]1)C1CCCS1 + chlorine (ClCl) ⇌ CP(CNC(CNc1cncc(Cl)c1)c1ncc[nH]1)C1CCCS1 + hydrogen chloride (Cl): -104 | -103 | 18.0
CP(CNC(CNc1cccnc1)c1ncc[nH]1)C1CCCS1 + methane (C) ⇌ CP(CNCCNc1cccnc1)C1CCCS1 + Cc1ncc[nH]1: 45 | 27 | -4.7
CP(CNC(CNc1cccnc1)c1ncc[nH]1)C1CCCS1 + chlorine (ClCl) ⇌ CP(CNC(CNc1cccnc1)c1ncc[nH]1)C1CC(Cl)CS1 + hydrogen chloride (Cl): -115 | -115 | 20.2
CP(CNC(CNc1cccnc1)c1ncc[nH]1)C1CCCS1 + chlorine (ClCl) ⇌ CP(CNC(CNc1cccnc1)c1ncc(Cl)[nH]1)C1CCCS1 + hydrogen chloride (Cl): -103 | -101 | 17.7
CP(CNC(CNc1cccnc1)c1ncc[nH]1)C1CCCS1 + nitric acid (O[N+](=O)[O-]) ⇌ CP(CNC(CNc1cccnc1)c1nc([N+](=O)[O-])c[nH]1)C1CCCS1 + water (O): -114 | -108 | 18.9
CP(CNC(CNc1cccnc1)c1ncc[nH]1)C1CCCS1 + hydrogen peroxide (OO) ⇌ CP(CNC(CNc1cccnc1)c1ncc[nH]1)C1CCCS1=O + water (O): -204 | -199 | 34.9